Geometry, computed (isolated molecules, Å, at the energy minimum):

18
C5H7N5O
N -2.6859 0.3796 -0.5206
H 1.3165 -1.1850 1.4423
H -3.4964 -1.9550 -0.3041
C -0.9266 1.8374 -0.5480
C -2.4078 -1.9385 -0.1507
H -0.5836 2.8588 -0.6569
H 3.2527 0.3225 -0.1316
N -0.4698 -0.4647 -0.1845
N 1.3140 0.9880 -0.2366
H 2.2890 -0.0171 2.0656
O -1.7683 -2.9225 0.1185
C -0.0112 0.7705 -0.3180
H 2.0912 -0.8761 -0.7111
C -1.8009 -0.5747 -0.2993
C 2.2631 -0.0982 0.0286
N -2.2154 1.6412 -0.6467
H 1.6426 1.9353 -0.2758
N 2.1969 -0.7016 1.3289

Structure: NCNc1cnnc(C=O)n1